## Bond strengths, calculated (gas phase, 298.15 K, some bonds left out, from a machine-learned potential, ±0.5 kcal/mol)

### CC(=O)NC(C)CBr

bond	radicals formed	bond dissociation enthalpy (kcal/mol)
C-C	methyl radical, [CH3] + CC(CBr)N[C]=O	89.1
C-N	acetyl radical, C[C]=O + CC([NH])CBr	97.7
C-N	CC([NH])=O + C[CH]CBr	93.3
C-C	CC(=O)N[CH]CBr + methyl radical, [CH3]	81.5
C-C	C[CH]NC(C)=O + [CH2]Br	84.9
C-Br	[CH2]C(C)NC(C)=O + bromine atom, [Br]	72.6
C-H	[CH2]C(=O)NC(C)CBr + hydrogen atom, [H]	98.8
N-H	CC(=O)[N]C(C)CBr + hydrogen atom, [H]	108.6
C-H	C[C](CBr)NC(C)=O + hydrogen atom, [H]	90.7
C-H	[CH2]C(CBr)NC(C)=O + hydrogen atom, [H]	102.5
C-H	CC(=O)NC(C)[CH]Br + hydrogen atom, [H]	100.6

### COCCCON=O

bond	radicals formed	bond dissociation enthalpy (kcal/mol)
C-O	methyl radical, [CH3] + [O]CCCON=O	84.4
C-O	methoxy radical, C[O] + [CH2]CCON=O	86.8
C-C	[CH2]OC + [CH2]CON=O	88.3
C-C	[CH2]COC + [CH2]ON=O	89.4
C-O	[CH2]CCOC + [O]N=O	61.1
N-O	COCCC[O] + [N]=O	41.6
C-H	[CH2]OCCCON=O + hydrogen atom, [H]	96.6
C-H	CO[CH]CCON=O + hydrogen atom, [H]	95.0
C-H	COC[CH]CON=O + hydrogen atom, [H]	101.3
C-H	COCC[CH]ON=O + hydrogen atom, [H]	97.2

### CC(=S)OCS(C)(=O)=O

bond	radicals formed	bond dissociation enthalpy (kcal/mol)
C-C	methyl radical, [CH3] + CS(=O)(=O)CO[C]=S	92.2
C-O	C[C]=S + CS(=O)(=O)C[O]	94.0
C-O	CC([O])=S + [CH2]S(C)(=O)=O	61.5
C-S	[CH2]OC(C)=S + C[S](=O)=O	65.8
C-S	CC(=S)OC[S](=O)=O + methyl radical, [CH3]	70.5
C-H	[CH2]C(=S)OCS(C)(=O)=O + hydrogen atom, [H]	91.2
C-H	CC(=S)O[CH]S(C)(=O)=O + hydrogen atom, [H]	98.6
C-H	[CH2]S(=O)(=O)COC(C)=S + hydrogen atom, [H]	104.0

### CC#CC=C(C)Cl

bond	radicals formed	bond dissociation enthalpy (kcal/mol)
C-C	methyl radical, [CH3] + [C]#CC=C(C)Cl	121.7
C-C	[C]#CC + [CH]=C(C)Cl	139.1
C-C	CC#CC=[C]Cl + methyl radical, [CH3]	103.4
C-Cl	C[C]=CC#CC + chlorine atom, [Cl]	95.7
C-H	[CH2]C#CC=C(C)Cl + hydrogen atom, [H]	87.3
C-H	CC#C[C]=C(C)Cl + hydrogen atom, [H]	102.0
C-H	[CH2]C(Cl)=CC#CC + hydrogen atom, [H]	85.5

### O=C(O)CC=[O+][O-]

bond	radicals formed	bond dissociation enthalpy (kcal/mol)
C-O	O=[C]CC=[O+][O-] + hydroxyl radical, [OH]	112.9
C-C	O=[C]O + [CH2]C=[O+][O-]	59.7
O-H	[O]C(=O)CC=[O+][O-] + hydrogen atom, [H]	114.9
C-H	O=C(O)[CH]C=[O+][O-] + hydrogen atom, [H]	68.1
C-H	O=C(O)C[C]=[O+][O-] + hydrogen atom, [H]	107.2

### [SiH3]c1ccon1

bond	radicals formed	bond dissociation enthalpy (kcal/mol)
C-Si	[SiH3] + [c]1ccon1	103.2
Si-H	[SiH2]c1ccon1 + hydrogen atom, [H]	90.9
C-H	[SiH3]c1c[c]on1 + hydrogen atom, [H]	118.1

### COCC1CC1CN

bond	radicals formed	bond dissociation enthalpy (kcal/mol)
C-O	methyl radical, [CH3] + NCC1CC1C[O]	84.1
C-O	methoxy radical, C[O] + [CH2]C1CC1CN	83.3
C-C	[CH2]OC + NCC1[CH]C1	96.2
C-C	COCC1[CH]C1 + [CH2]N	92.3
C-N	[CH2]C1CC1COC + amino radical, [NH2]	83.6
C-H	[CH2]OCC1CC1CN + hydrogen atom, [H]	96.2
C-H	CO[CH]C1CC1CN + hydrogen atom, [H]	94.2
C-H	COC[C]1CC1CN + hydrogen atom, [H]	106.2
C-H	COCC1[CH]C1CN + hydrogen atom, [H]	108.8
C-H	COCC1C[C]1CN + hydrogen atom, [H]	106.9
C-H	COCC1CC1[CH]N + hydrogen atom, [H]	89.9
N-H	COCC1CC1C[NH] + hydrogen atom, [H]	100.4